## Calculated conformers (gas phase, atoms numbered as in the SMILES, hydrogens last, ±0.4 kJ/mol)

### CS(=O)(=O)c1cccc(C(F)F)c1CN

{"conformer": "1", "shape": "C1-S2-C5-C6 104°; C8-C9-C10-F11 -104°; C9-C13-C14-N15 79°; C13-C14-N15-H25 -174°", "delta_e_kj_per_mol": 0.0}
{"conformer": "2", "shape": "C1-S2-C5-C6 -101°; C8-C9-C10-F11 118°; C9-C13-C14-N15 97°; C13-C14-N15-H25 -71°", "delta_e_kj_per_mol": 2.6}
{"conformer": "3", "shape": "C1-S2-C5-C6 -104°; C8-C9-C10-F11 126°; C9-C13-C14-N15 96°; C13-C14-N15-H25 -72°", "delta_e_kj_per_mol": 4.0}
{"conformer": "4", "shape": "C1-S2-C5-C6 -10°; C8-C9-C10-F11 15°; C9-C13-C14-N15 78°; C13-C14-N15-H25 71°", "delta_e_kj_per_mol": 9.9}
{"conformer": "5", "shape": "C1-S2-C5-C6 -113°; C8-C9-C10-F11 -105°; C9-C13-C14-N15 67°; C13-C14-N15-H25 180°", "delta_e_kj_per_mol": 11.1}

### C#CCCOCOCC(N)=O

{"conformer": "1", "shape": "C2-C3-C4-O5 -180°; C3-C4-O5-C6 179°; C4-O5-C6-O7 68°; O5-C6-O7-C8 66°; C6-O7-C8-C9 178°", "delta_e_kj_per_mol": 0.0}
{"conformer": "2", "shape": "C2-C3-C4-O5 66°; C3-C4-O5-C6 -107°; C4-O5-C6-O7 -71°; O5-C6-O7-C8 -64°; C6-O7-C8-C9 -173°", "delta_e_kj_per_mol": 4.0}
{"conformer": "3", "shape": "C2-C3-C4-O5 87°; C3-C4-O5-C6 -72°; C4-O5-C6-O7 83°; O5-C6-O7-C8 69°; C6-O7-C8-C9 -162°", "delta_e_kj_per_mol": 4.2}
{"conformer": "4", "shape": "C2-C3-C4-O5 -180°; C3-C4-O5-C6 -88°; C4-O5-C6-O7 -71°; O5-C6-O7-C8 -66°; C6-O7-C8-C9 179°", "delta_e_kj_per_mol": 4.3}
{"conformer": "5", "shape": "C2-C3-C4-O5 175°; C3-C4-O5-C6 93°; C4-O5-C6-O7 -70°; O5-C6-O7-C8 -70°; C6-O7-C8-C9 -90°", "delta_e_kj_per_mol": 5.4}

### C1C[C@H]2CSCS[C@@H]2CN1

{"conformer": "1", "shape": "C4 on C3 equatorial; S7 on C8 equatorial; C2 on C3 equatorial; C9 on C8 equatorial", "delta_e_kj_per_mol": 0.0}
{"conformer": "2", "shape": "differs in other angles", "delta_e_kj_per_mol": 20.4}
{"conformer": "3", "shape": "differs in other angles", "delta_e_kj_per_mol": 21.3}
{"conformer": "4", "shape": "differs in other angles", "delta_e_kj_per_mol": 27.4}

### Cc1ccc2c(ccc3cc([P@](C)C(C=O)C=O)ccc32)n1

{"conformer": "1", "shape": "C10-C11-P12-C13 -166°; C11-P12-C14-C15 43°; P12-C14-C15-O16 88°; P12-C14-C17-O18 97°", "delta_e_kj_per_mol": 0.0}
{"conformer": "2", "shape": "C10-C11-P12-C13 -166°; C11-P12-C14-C15 42°; P12-C14-C15-O16 88°; P12-C14-C17-O18 97°", "delta_e_kj_per_mol": 0.1}
{"conformer": "3", "shape": "C10-C11-P12-C13 -138°; C11-P12-C14-C15 -58°; P12-C14-C15-O16 -84°; P12-C14-C17-O18 -91°", "delta_e_kj_per_mol": 6.0}
{"conformer": "4", "shape": "C10-C11-P12-C13 -2°; C11-P12-C14-C15 -175°; P12-C14-C15-O16 -89°; P12-C14-C17-O18 -89°", "delta_e_kj_per_mol": 6.6}
{"conformer": "5", "shape": "C10-C11-P12-C13 35°; C11-P12-C14-C15 -57°; P12-C14-C15-O16 -83°; P12-C14-C17-O18 -91°", "delta_e_kj_per_mol": 7.6}

### N#Cc1ccc([C@H]2NC(=O)[C@H]2CCl)cc1

{"conformer": "1", "shape": "C5-C6-C7-N8 -21°; C9-C11-C12-Cl13 178°", "delta_e_kj_per_mol": 0.0}
{"conformer": "2", "shape": "C5-C6-C7-N8 178°; C9-C11-C12-Cl13 40°", "delta_e_kj_per_mol": 9.6}
{"conformer": "3", "shape": "C5-C6-C7-N8 -18°; C9-C11-C12-Cl13 -78°", "delta_e_kj_per_mol": 10.6}

### N#Cc1ccc([C@H]2NC(=O)[C@@H]2CCl)cc1

{"conformer": "1", "shape": "C5-C6-C7-N8 162°; C9-C11-C12-Cl13 -167°", "delta_e_kj_per_mol": 0.0}
{"conformer": "2", "shape": "C5-C6-C7-N8 155°; C9-C11-C12-Cl13 -52°", "delta_e_kj_per_mol": 2.1}
{"conformer": "3", "shape": "C5-C6-C7-N8 152°; C9-C11-C12-Cl13 78°", "delta_e_kj_per_mol": 12.7}